Calculated positions (Å) and forces (eV/Å, ±0.009), distorted molecules. Atoms in the order of the SMILES, hydrogens last

## C=CO[C@@H](/C=C/C1CC1)P(C)C

Energy above the relaxed shape: 5.107 eV

{"atoms": ["C", "C", "O", "C", "C", "C", "C", "C", "C", "P", "C", "C", "H", "H", "H", "H", "H", "H", "H", "H", "H", "H", "H", "H", "H", "H", "H", "H", "H"],
 "positions": [[1.015, 0.81, 2.908], [1.025, -0.097, 2.018], [1.254, 0.24, 0.849], [1.055, -1.026, -0.067], [-0.247, -1.125, -0.321], [-1.415, -0.287, -0.054], [-2.843, -0.508, -0.349], [-3.683, -0.069, 0.694], [-3.589, 0.778, -0.59], [2.019, -0.794, -1.572], [1.389, 0.923, -2.132], [3.719, -0.442, -0.868], [1.361, 1.829, 2.742], [0.872, 0.754, 3.98], [0.726, -1.05, 2.444], [1.584, -1.761, 0.426], [-0.753, -2.006, -0.844], [-1.096, 0.558, 0.497], [-2.872, -1.385, -0.869], [-3.453, 0.34, 1.54], [-4.791, -0.625, 0.738], [-4.374, 0.712, -1.294], [-2.973, 1.809, -0.619], [0.437, 0.912, -2.27], [2.094, 1.25, -2.963], [1.65, 1.709, -1.282], [3.601, 0.443, -0.303], [4.129, -1.266, -0.47], [4.323, -0.115, -1.882]],
 "forces": [[0.83, 4.802, 4.615], [-1.629, -2.484, 4.835], [1.099, -1.765, -7.446], [4.902, 4.664, 1.101], [-12.77, -0.83, -1.676], [5.427, -1.786, -0.065], [4.415, 1.412, -0.134], [-7.669, -2.205, -3.815], [1.729, 1.625, 0.456], [0.509, 0.608, -1.624], [8.69, 1.195, 2.863], [-1.363, 3.475, -5.526], [-0.223, -0.076, -0.779], [-0.289, -1.095, -0.131], [0.093, -0.783, -1.25], [0.586, -1.988, 1.335], [1.844, 0.496, 0.45], [-0.403, 1.244, 0.579], [-1.368, -2.1, -1.471], [1.946, 1.974, 4.751], [3.059, 1.443, 0.057], [-0.785, 0.119, -0.379], [-1.449, -2.744, 0.245], [-5.782, -0.041, -1.434], [-1.453, -0.553, 0.562], [-0.704, -1.613, -1.463], [0.412, 0.609, 1.141], [1.536, -2.672, 1.664], [-1.186, -0.929, 2.54]]}

## C#CC/C(=N\O)NC(C)=O

Energy above the relaxed shape: 4.072 eV

{"atoms": ["C", "C", "C", "C", "N", "O", "N", "C", "C", "O", "H", "H", "H", "H", "H", "H", "H", "H"],
 "positions": [[-2.675, 0.54, 2.08], [-1.725, 0.081, 1.978], [-0.349, -0.587, 1.657], [0.191, -0.321, 0.42], [1.544, -0.773, 0.123], [1.825, -1.402, 1.235], [-0.466, 0.516, -0.528], [-0.169, 0.866, -1.763], [1.158, 0.614, -2.437], [-0.962, 1.604, -2.321], [-3.582, 1.005, 2.211], [0.288, -0.213, 2.464], [-0.444, -1.611, 1.956], [2.812, -1.748, 1.027], [-1.443, 0.763, -0.119], [1.246, -0.645, -2.434], [1.935, 0.931, -1.866], [1.148, 0.98, -3.41]],
 "forces": [[-19.059, 9.292, 2.31], [22.165, -10.839, -3.596], [-4.149, 1.271, 5.386], [6.305, 0.484, -7.065], [-7.207, 3.572, -1.058], [6.201, -3.737, 2.032], [-2.044, -2.227, 5.454], [0.683, 2.415, -2.46], [-2.388, -5.918, 0.861], [-0.789, 0.135, -0.743], [-1.245, 0.583, 0.165], [0.379, 0.109, -0.204], [0.024, -0.86, -0.431], [-3.387, 0.974, 1.138], [2.274, -0.159, -1.695], [0.091, 3.352, -0.264], [2.306, 0.935, 1.606], [-0.159, 0.619, -1.438]]}

## C[S@@](=O)C[C@H](O)S

Energy above the relaxed shape: 4.502 eV

{"atoms": ["C", "S", "O", "C", "C", "O", "S", "H", "H", "H", "H", "H", "H", "H", "H"],
 "positions": [[0.789, -0.189, 2.18], [-0.063, -0.785, 0.887], [-1.497, 0.004, 1.227], [0.73, 0.189, -0.35], [-0.273, 0.145, -1.582], [-1.412, 1.052, -1.368], [-0.613, -1.49, -2.123], [0.536, -0.489, 3.117], [1.991, -0.497, 2.101], [0.809, 0.95, 2.402], [1.431, -0.246, -0.455], [0.81, 1.321, -0.042], [0.28, 0.598, -2.283], [-1.887, 0.58, -0.472], [-1.364, -0.98, -3.256]],
 "forces": [[6.6, 2.91, 1.377], [-5.533, 2.247, 0.636], [2.972, -2.297, -1.519], [-17.503, 10.938, 2.112], [-1.098, 1.661, 3.183], [-0.222, -3.554, 2.874], [-1.676, -0.091, -1.928], [-1.273, -1.859, 2.318], [-2.924, 0.656, -0.022], [-0.338, -1.558, -1.468], [16.57, -9.224, -3.193], [-0.033, -2.401, -0.425], [1.665, 1.69, -2.955], [1.67, 1.868, -2.675], [1.125, -0.988, 1.684]]}

## C=CCc1ccc(-c2ccccc2)s1

Energy above the relaxed shape: 0.455 eV

{"atoms": ["C", "C", "C", "C", "C", "C", "C", "C", "C", "C", "C", "C", "C", "S", "H", "H", "H", "H", "H", "H", "H", "H", "H", "H", "H", "H"],
 "positions": [[-1.145, -4.658, 0.436], [-0.43, -3.836, 1.201], [0.934, -3.31, 0.739], [0.943, -1.801, 0.613], [1.796, -0.95, 1.176], [1.577, 0.395, 0.887], [0.459, 0.574, 0.076], [-0.1, 1.819, -0.49], [-0.779, 1.859, -1.691], [-1.261, 3.063, -2.222], [-1.115, 4.211, -1.49], [-0.482, 4.22, -0.232], [0.027, 3.03, 0.28], [-0.236, -0.956, -0.309], [-2.114, -5.0, 0.832], [-0.857, -5.032, -0.488], [-0.789, -3.527, 2.117], [1.663, -3.549, 1.434], [1.186, -3.747, -0.232], [2.631, -1.279, 1.855], [2.188, 1.243, 1.207], [-0.877, 0.903, -2.288], [-1.767, 3.03, -3.191], [-1.571, 5.138, -1.898], [-0.371, 5.123, 0.322], [0.524, 2.997, 1.231]],
 "forces": [[-1.575, 0.221, 2.225], [1.757, -0.51, -2.631], [-2.25, 0.92, -1.132], [-1.122, -1.571, -0.595], [2.682, 0.012, 2.071], [-0.974, 1.61, -0.742], [0.507, 0.142, -0.057], [0.327, 0.786, 1.611], [0.01, -1.248, -1.325], [-0.107, -1.161, -0.087], [-0.598, 1.66, -0.008], [0.081, -1.071, -0.552], [-0.314, -0.629, -1.353], [-0.133, -0.008, -0.056], [0.478, 0.111, -0.391], [0.657, -0.431, -1.503], [-0.646, 0.683, 1.808], [1.558, -0.613, 1.334], [-0.028, -0.121, 0.185], [-0.957, 0.258, -0.868], [-0.191, -0.469, -0.032], [0.082, 1.252, 0.743], [0.19, 0.253, 0.423], [0.556, -0.594, 0.436], [-0.055, 0.501, 0.248], [0.065, 0.016, 0.243]]}